## Computed reaction enthalpies from bond strengths (gas phase, 298.15 K, bond dissociation enthalpies in kcal/mol, ±0.6 kcal/mol)

NCCNc1cccc(C(F)(F)F)c1 + Cl -> FC(F)(F)c1cccc(Cl)c1 + NCCN
Broken: C-N in NCCNc1cccc(C(F)(F)F)c1 102.5, Cl-H in Cl 103.0
Formed: C-Cl in FC(F)(F)c1cccc(Cl)c1 96.5, N-H in NCCN 99.4
ΔH = 205.5 - 195.9 = 9.6 kcal/mol